Calculated electron affinities of radicals (gas phase, 298.15 K, ±0.6 kcal/mol)

radical: anion, electron affinity (kcal/mol)
CC#C[S]: CC#C[S-], 52.0
[CH2]S(=O)(=O)CN=CCCc1ccccc1: [CH2-]S(=O)(=O)CN=CCCc1ccccc1, 54.5
CS(=O)(=O)[CH]N=CCCc1ccccc1: CS(=O)(=O)[CH-]N=CCCc1ccccc1, 48.4